Relaxed molecules: calculated positions (Å); atoms in the order of the SMILES, hydrogens last

atom	x (Å)	y (Å)	z (Å)
C1	2.041	-2.279	0.392
C2	1.294	-1.174	0.504
C3	0.038	-1.021	-0.196
C4	-0.767	0.051	-0.117
C5	-2.046	0.103	-0.839
O6	-2.836	1.012	-0.752
O7	-0.458	1.072	0.760
C8	-0.318	2.341	0.291
F9	0.799	2.846	0.805
F10	-1.317	3.112	0.673
F11	-0.222	2.385	-1.033
H12	2.977	-2.379	0.921
H13	1.729	-3.105	-0.233
H14	1.615	-0.354	1.133
H15	-0.297	-1.834	-0.829
H16	-2.232	-0.776	-1.479

SMILES: C=C/C=C(/C=O)OC(F)(F)F


atom	x (Å)	y (Å)	z (Å)
C1	-0.422	-2.903	-1.101
S2	-0.994	-1.309	-0.520
O3	-1.373	-1.490	0.914
C4	0.645	-0.536	-0.470
C5	0.583	0.726	0.396
O6	0.283	0.478	1.705
C7	1.909	1.391	0.343
N8	2.971	1.833	0.236
O9	-0.388	1.550	-0.273
C10	-0.889	2.625	0.393
F11	-1.435	3.421	-0.510
F12	0.046	3.298	1.049
F13	-1.832	2.279	1.259
H14	-1.299	-3.543	-1.163
H15	0.291	-3.308	-0.387
H16	0.023	-2.785	-2.088
H17	0.944	-0.288	-1.487
H18	1.352	-1.230	-0.016
H19	-0.414	-0.210	1.720

SMILES: C[S@@](=O)C[C@@](O)(C#N)OC(F)(F)F